## Interaction energies, computed (isolated molecules, molecules kept rigid in the shapes that they have in contact, zero with the same shapes far apart, ±0.1 kcal/mol)

### N/N=C/O and ethanol, CCO, N···H

distance (Å)  interaction energy (kcal/mol)
1.60          -1.9
1.80          -6.1
2.00          -7.0
2.20          -6.5
2.40          -5.6
2.70          -4.1
3.00          -2.9
3.50          -1.6
4.00          -0.9
5.00          -0.4
6.00          -0.2
8.00          0.0

### CO[C@@H](C)O and methyl formate, COC=O, H···O

distance (Å)  interaction energy (kcal/mol)
1.54          -2.4
1.74          -6.9
1.94          -7.8
2.14          -7.3
2.34          -6.3
2.64          -4.7
2.94          -3.5
3.44          -2.0
3.94          -1.2
4.94          -0.5
5.94          -0.2
7.94          -0.1

### NC(=S)C[SiH3] and tetrahydrofuran, C1CCOC1, H···O

distance (Å)  interaction energy (kcal/mol)
1.43          -3.7
1.63          -9.3
1.83          -10.5
2.03          -9.8
2.23          -8.5
2.53          -6.5
2.83          -4.8
3.33          -2.9
3.83          -1.8
4.83          -0.8
5.83          -0.4
7.83          -0.2

### CN(C)CCl and N-methylacetamide, CNC(C)=O, Cl···C

distance (Å)  interaction energy (kcal/mol)
2.99          -4.5
3.19          -7.0
3.39          -7.6
3.59          -7.3
3.79          -6.6
4.09          -5.3
4.39          -4.1
4.89          -2.7
5.39          -1.8
6.39          -0.9
7.39          -0.5
9.39          -0.2

### N#C[C@@H](O)CCl and ethane, CC, Cl···C

distance (Å)  interaction energy (kcal/mol)
3.56          -1.3
3.76          -2.3
3.96          -2.5
4.16          -2.4
4.36          -2.1
4.66          -1.6
4.96          -1.2
5.46          -0.7
5.96          -0.4
6.96          -0.2
7.96          -0.1
9.96          0.0

### COCB(C)C and hydrogen fluoride, F, O···H

distance (Å)  interaction energy (kcal/mol)
1.22          -0.8
1.42          -10.1
1.62          -12.0
1.82          -11.1
2.02          -9.4
2.32          -6.8
2.62          -4.8
3.12          -2.6
3.62          -1.5
4.62          -0.6
5.62          -0.3
7.62          -0.1